# Computed bond dissociation enthalpy by substituent (gas phase, 298.15 K, ±0.5 kcal/mol)

{"substituent": "isopropyl", "molecule": "CC(C)CC(O)(O)CCO", "product": "CC(C)CC([O])(O)CCO + [H]", "bond_dissociation_enthalpy_kcal_per_mol": 105.6}
{"substituent": "H", "molecule": "CC(O)(O)CCO", "product": "CC([O])(O)CCO + [H]", "bond_dissociation_enthalpy_kcal_per_mol": 107.9}
{"substituent": "4-chlorophenyl", "molecule": "OCCC(O)(O)Cc1ccc(Cl)cc1", "product": "[O]C(O)(CCO)Cc1ccc(Cl)cc1 + [H]", "bond_dissociation_enthalpy_kcal_per_mol": 108.2}
{"substituent": "methoxy", "molecule": "COCC(O)(O)CCO", "product": "COCC([O])(O)CCO + [H]", "bond_dissociation_enthalpy_kcal_per_mol": 108.6}
{"substituent": "cyano", "molecule": "N#CCC(O)(O)CCO", "product": "N#CCC([O])(O)CCO + [H]", "bond_dissociation_enthalpy_kcal_per_mol": 109.4}
{"substituent": "propargyl", "molecule": "C#CCCC(O)(O)CCO", "product": "C#CCCC([O])(O)CCO + [H]", "bond_dissociation_enthalpy_kcal_per_mol": 109.6}

{"substituent": "vinyl", "molecule": "C=CCN(C=O)CCO", "product": "C=C[CH]N(C=O)CCO + [H]", "bond_dissociation_enthalpy_kcal_per_mol": 84.5}
{"substituent": "2-thienyl", "molecule": "O=CN(CCO)Cc1cccs1", "product": "O=CN([CH]c1cccs1)CCO + [H]", "bond_dissociation_enthalpy_kcal_per_mol": 85.4}
{"substituent": "oxiranyl", "molecule": "O=CN(CCO)CC1CO1", "product": "O=CN([CH]C1CO1)CCO + [H]", "bond_dissociation_enthalpy_kcal_per_mol": 92.8}
{"substituent": "2-oxopropyl", "molecule": "CC(=O)CCN(C=O)CCO", "product": "CC(=O)C[CH]N(C=O)CCO + [H]", "bond_dissociation_enthalpy_kcal_per_mol": 93.5}
{"substituent": "H", "molecule": "CN(C=O)CCO", "product": "[CH2]N(C=O)CCO + [H]", "bond_dissociation_enthalpy_kcal_per_mol": 93.7}
{"substituent": "acetoxy", "molecule": "CC(=O)OCN(C=O)CCO", "product": "CC(=O)O[CH]N(C=O)CCO + [H]", "bond_dissociation_enthalpy_kcal_per_mol": 97.5}

{"substituent": "dimethylamino", "molecule": "COC(=O)c1ccc(N(C)C)[nH]1", "product": "COC(=O)C1=CC=C(N(C)C)[N]1 + [H]", "bond_dissociation_enthalpy_kcal_per_mol": 80.9}
{"substituent": "amino", "molecule": "COC(=O)c1ccc(N)[nH]1", "product": "COC(=O)C1=CC=C(N)[N]1 + [H]", "bond_dissociation_enthalpy_kcal_per_mol": 83.4}
{"substituent": "hydroxy", "molecule": "COC(=O)c1ccc(O)[nH]1", "product": "COC(=O)C1=CC=C(O)[N]1 + [H]", "bond_dissociation_enthalpy_kcal_per_mol": 85.9}
{"substituent": "methoxy", "molecule": "COC(=O)c1ccc(OC)[nH]1", "product": "COC(=O)C1=CC=C(OC)[N]1 + [H]", "bond_dissociation_enthalpy_kcal_per_mol": 86.2}
{"substituent": "acetamido", "molecule": "COC(=O)c1ccc(NC(C)=O)[nH]1", "product": "COC(=O)C1=CC=C(NC(C)=O)[N]1 + [H]", "bond_dissociation_enthalpy_kcal_per_mol": 89.8}
{"substituent": "methylthio", "molecule": "COC(=O)c1ccc(SC)[nH]1", "product": "COC(=O)C1=CC=C(SC)[N]1 + [H]", "bond_dissociation_enthalpy_kcal_per_mol": 91.4}
{"substituent": "fluoro", "molecule": "COC(=O)c1ccc(F)[nH]1", "product": "COC(=O)C1=CC=C(F)[N]1 + [H]", "bond_dissociation_enthalpy_kcal_per_mol": 91.5}
{"substituent": "mercapto", "molecule": "COC(=O)c1ccc(S)[nH]1", "product": "COC(=O)C1=CC=C(S)[N]1 + [H]", "bond_dissociation_enthalpy_kcal_per_mol": 91.7}
{"substituent": "cyclopropyl", "molecule": "COC(=O)c1ccc(C2CC2)[nH]1", "product": "COC(=O)C1=CC=C(C2CC2)[N]1 + [H]", "bond_dissociation_enthalpy_kcal_per_mol": 93.3}
{"substituent": "phenyl", "molecule": "COC(=O)c1ccc(-c2ccccc2)[nH]1", "product": "COC(=O)C1=CC=C(c2ccccc2)[N]1 + [H]", "bond_dissociation_enthalpy_kcal_per_mol": 93.3}
{"substituent": "acetoxy", "molecule": "COC(=O)c1ccc(OC(C)=O)[nH]1", "product": "COC(=O)C1=CC=C(OC(C)=O)[N]1 + [H]", "bond_dissociation_enthalpy_kcal_per_mol": 93.5}
{"substituent": "vinyl", "molecule": "C=Cc1ccc(C(=O)OC)[nH]1", "product": "C=CC1=CC=C(C(=O)OC)[N]1 + [H]", "bond_dissociation_enthalpy_kcal_per_mol": 94.1}
{"substituent": "chloro", "molecule": "COC(=O)c1ccc(Cl)[nH]1", "product": "COC(=O)C1=CC=C(Cl)[N]1 + [H]", "bond_dissociation_enthalpy_kcal_per_mol": 94.9}
{"substituent": "bromo", "molecule": "COC(=O)c1ccc(Br)[nH]1", "product": "COC(=O)C1=CC=C(Br)[N]1 + [H]", "bond_dissociation_enthalpy_kcal_per_mol": 95.6}
{"substituent": "methyl", "molecule": "COC(=O)c1ccc(C)[nH]1", "product": "COC(=O)C1=CC=C(C)[N]1 + [H]", "bond_dissociation_enthalpy_kcal_per_mol": 97.1}
{"substituent": "tert-butyl", "molecule": "COC(=O)c1ccc(C(C)(C)C)[nH]1", "product": "COC(=O)C1=CC=C(C(C)(C)C)[N]1 + [H]", "bond_dissociation_enthalpy_kcal_per_mol": 97.2}
{"substituent": "isopropyl", "molecule": "COC(=O)c1ccc(C(C)C)[nH]1", "product": "COC(=O)C1=CC=C(C(C)C)[N]1 + [H]", "bond_dissociation_enthalpy_kcal_per_mol": 97.3}
{"substituent": "ethyl", "molecule": "CCc1ccc(C(=O)OC)[nH]1", "product": "CCC1=CC=C(C(=O)OC)[N]1 + [H]", "bond_dissociation_enthalpy_kcal_per_mol": 97.3}
{"substituent": "benzyl", "molecule": "COC(=O)c1ccc(Cc2ccccc2)[nH]1", "product": "COC(=O)C1=CC=C(Cc2ccccc2)[N]1 + [H]", "bond_dissociation_enthalpy_kcal_per_mol": 97.4}
{"substituent": "ethynyl", "molecule": "C#Cc1ccc(C(=O)OC)[nH]1", "product": "C#CC1=CC=C(C(=O)OC)[N]1 + [H]", "bond_dissociation_enthalpy_kcal_per_mol": 97.9}
{"substituent": "aminomethyl", "molecule": "COC(=O)c1ccc(CN)[nH]1", "product": "COC(=O)C1=CC=C(CN)[N]1 + [H]", "bond_dissociation_enthalpy_kcal_per_mol": 98.1}
{"substituent": "hydroxymethyl", "molecule": "COC(=O)c1ccc(CO)[nH]1", "product": "COC(=O)C1=CC=C(CO)[N]1 + [H]", "bond_dissociation_enthalpy_kcal_per_mol": 98.7}
{"substituent": "carbamoyl", "molecule": "COC(=O)c1ccc(C(N)=O)[nH]1", "product": "COC(=O)C1=CC=C(C(N)=O)[N]1 + [H]", "bond_dissociation_enthalpy_kcal_per_mol": 99.1}
{"substituent": "H", "molecule": "COC(=O)c1ccc[nH]1", "product": "COC(=O)C1=CC=C[N]1 + [H]", "bond_dissociation_enthalpy_kcal_per_mol": 100.6}
{"substituent": "cyano", "molecule": "COC(=O)c1ccc(C#N)[nH]1", "product": "COC(=O)C1=CC=C(C#N)[N]1 + [H]", "bond_dissociation_enthalpy_kcal_per_mol": 101.1}
{"substituent": "methylsulfonyl", "molecule": "COC(=O)c1ccc(S(C)(=O)=O)[nH]1", "product": "COC(=O)C1=CC=C(S(C)(=O)=O)[N]1 + [H]", "bond_dissociation_enthalpy_kcal_per_mol": 101.8}
{"substituent": "trifluoromethyl", "molecule": "COC(=O)c1ccc(C(F)(F)F)[nH]1", "product": "COC(=O)C1=CC=C(C(F)(F)F)[N]1 + [H]", "bond_dissociation_enthalpy_kcal_per_mol": 101.8}
{"substituent": "acetyl", "molecule": "COC(=O)c1ccc(C(C)=O)[nH]1", "product": "COC(=O)C1=CC=C(C(C)=O)[N]1 + [H]", "bond_dissociation_enthalpy_kcal_per_mol": 102.2}
{"substituent": "formyl", "molecule": "COC(=O)c1ccc(C=O)[nH]1", "product": "COC(=O)C1=CC=C(C=O)[N]1 + [H]", "bond_dissociation_enthalpy_kcal_per_mol": 102.8}
{"substituent": "nitro", "molecule": "COC(=O)c1ccc([N+](=O)[O-])[nH]1", "product": "COC(=O)C1=CC=C([N+](=O)[O-])[N]1 + [H]", "bond_dissociation_enthalpy_kcal_per_mol": 103.8}
{"substituent": "methoxycarbonyl", "molecule": "COC(=O)c1ccc(C(=O)OC)[nH]1", "product": "COC(=O)C1=CC=C(C(=O)OC)[N]1 + [H]", "bond_dissociation_enthalpy_kcal_per_mol": 104.7}
{"substituent": "carboxy", "molecule": "COC(=O)c1ccc(C(=O)O)[nH]1", "product": "COC(=O)C1=CC=C(C(=O)O)[N]1 + [H]", "bond_dissociation_enthalpy_kcal_per_mol": 106.2}